**Bond lengths and angles, calculated (isolated molecules, atoms numbered as in the SMILES, hydrogens last)**

CN(C)/C=C/C=C\C1CC1:

bond	length (Å)
C1-N2	1.449
N2-C3	1.443
N2-C4	1.381
C4=C5	1.349
C5-C6	1.449
C6=C7	1.344
C7-C8	1.472
C8-C9	1.511
C9-C10	1.498
C10-C8	1.510

angle	value (degrees)
C1-N2-C3	114.2
C1-N2-C4	115.5
C3-N2-C4	116.9
N2-C4-C5	127.3
C4-C5-C6	121.1
C5-C6-C7	126.6
C6-C7-C8	126.5
C7-C8-C9	118.6
C7-C8-C10	118.7
C9-C8-C10	59.4
C8-C9-C10	60.3
C9-C10-C8	60.3

CC(C)(C)[C@H]1CC[C@@](C)(NS(=O)(=O)c2nnco2)O1:

bond	length (Å)
C1-C2	1.528
C2-C3	1.528
C2-C4	1.527
C2-C5	1.530
C5-C6	1.524
C6-C7	1.523
C7-C8	1.522
C8-C9	1.512
C8-N10	1.498
N10-S11	1.587
S11=O12	1.422
S11=O13	1.421
S11-C14	1.778
C14:N15	1.288
N15:N16	1.404
N16:C17	1.286
C17:O18	1.353
C8-O19	1.405
O19-C5	1.448
O18:C14	1.351

angle	value (degrees)
C1-C2-C3	109.4
C1-C2-C4	109.2
C1-C2-C5	108.6
C3-C2-C4	109.8
C3-C2-C5	107.9
C4-C2-C5	111.9
C2-C5-C6	117.3
C2-C5-O19	110.4
C6-C5-O19	105.3
C5-C6-C7	102.1
C6-C7-C8	102.2
C7-C8-C9	115.7
C7-C8-N10	111.0
C7-C8-O19	105.7

O=C(/C=C/CCO)CCCl:

bond	length (Å)
O1=C2	1.217
C2-C3	1.478
C3=C4	1.338
C4-C5	1.493
C5-C6	1.527
C6-O7	1.414
C2-C8	1.515
C8-C9	1.512
C9-Cl10	1.786

angle	value (degrees)
O1-C2-C3	119.9
O1-C2-C8	120.7
C3-C2-C8	119.3
C2-C3-C4	124.6
C3-C4-C5	124.3
C4-C5-C6	110.9
C5-C6-O7	112.2
C2-C8-C9	111.0
C8-C9-Cl10	110.0

O=C(/C=C\CCO)CCCl:

bond	length (Å)
O1=C2	1.222
C2-C3	1.477
C3=C4	1.341
C4-C5	1.494
C5-C6	1.531
C6-O7	1.410
C2-C8	1.512
C8-C9	1.511
C9-Cl10	1.786

angle	value (degrees)
O1-C2-C3	123.8
O1-C2-C8	120.6
C3-C2-C8	115.6
C2-C3-C4	125.2
C3-C4-C5	127.3
C4-C5-C6	112.2
C5-C6-O7	112.8
C2-C8-C9	111.9
C8-C9-Cl10	110.1

C1CC[C@H]2C[C@H]3SCOC[C@H]3CCC[C@H]2C1:

bond	length (Å)
C1-C2	1.524
C2-C3	1.525
C3-C4	1.532
C4-C5	1.539
C5-C6	1.522
C6-S7	1.818
S7-C8	1.832
C8-O9	1.403
O9-C10	1.418
C10-C11	1.536
C11-C12	1.532
C12-C13	1.539
C13-C14	1.533
C14-C15	1.530
C15-C16	1.528
C16-C1	1.524
C15-C4	1.533
C11-C6	1.543

angle	value (degrees)
C2-C1-C16	110.5
C1-C2-C3	110.6
C2-C3-C4	112.7
C3-C4-C5	112.1
C3-C4-C15	110.6
C5-C4-C15	112.5
C4-C5-C6	111.9
C5-C6-S7	107.9
C5-C6-C11	115.3
S7-C6-C11	110.1
C6-S7-C8	96.0
S7-C8-O9	112.6
C8-O9-C10	112.1
O9-C10-C11	111.7

C1CC[C@H]2C[C@H]3SCOC[C@H]3CCC[C@@H]2C1:

bond	length (Å)
C1-C2	1.520
C2-C3	1.521
C3-C4	1.534
C4-C5	1.540
C5-C6	1.527
C6-S7	1.819
S7-C8	1.811
C8-O9	1.400
O9-C10	1.419
C10-C11	1.529
C11-C12	1.526
C12-C13	1.530
C13-C14	1.535
C14-C15	1.534
C15-C16	1.532
C16-C1	1.521
C15-C4	1.540
C11-C6	1.531

angle	value (degrees)
C2-C1-C16	110.1
C1-C2-C3	110.2
C2-C3-C4	113.5
C3-C4-C5	108.3
C3-C4-C15	110.2
C5-C4-C15	114.0
C4-C5-C6	115.3
C5-C6-S7	107.8
C5-C6-C11	117.5
S7-C6-C11	110.6
C6-S7-C8	95.7
S7-C8-O9	113.4
C8-O9-C10	111.6
O9-C10-C11	113.4